Reaction enthalpies from bond strengths (calculated, isolated molecules, 298.15 K, bond dissociation enthalpies in kJ/mol, ±3 kJ/mol)

ClN1CCN(c2ccccc2)CC1 + OO -> ON1CCN(Cl)CC1 + Oc1ccccc1: ΔH -120.1 kJ/mol
  broken: N-C in ClN1CCN(c2ccccc2)CC1 401.5, O-O in OO 209.5
  formed: N-O in ON1CCN(Cl)CC1 265.2, C-O in Oc1ccccc1 465.9

FC(F)(F)N1CCN(S)CC1 + Br -> FC(F)(F)N1CCN(Br)CC1 + S: ΔH 50.7 kJ/mol
  broken: N-S in FC(F)(F)N1CCN(S)CC1 266.2, Br-H in Br 364.7
  formed: N-Br in FC(F)(F)N1CCN(Br)CC1 199.7, S-H in S 380.5

FC(F)(F)N1CCN(c2ccccc2)CC1 + [H][H] -> FC(F)F + c1ccc(N2CCNCC2)cc1: ΔH -2.4 kJ/mol
  broken: C-N in FC(F)(F)N1CCN(c2ccccc2)CC1 408.0, H-H in [H][H] 435.4
  formed: C-H in FC(F)F 446.1, N-H in c1ccc(N2CCNCC2)cc1 399.7